Computed conformers (gas phase, atoms numbered as in the SMILES, hydrogens last, ±0.4 kJ/mol)

Nc1ccc(CC(F)=C=O)cc1:

conformer: shape, energy above the lowest (kJ/mol)
- 1: H13-N1-C2-C3 26°; C4-C5-C6-C7 -112°; C5-C6-C7-F8 63°, 0.00
- 2: H13-N1-C2-C3 -156°; C4-C5-C6-C7 77°; C5-C6-C7-F8 62°, 0.03
- 3: H13-N1-C2-C3 -26°; C4-C5-C6-C7 -110°; C5-C6-C7-F8 63°, 0.35

C=CCc1cc(CC#N)[nH]n1:

- 1: C1-C2-C3-C4 120°; C2-C3-C4-C5 -51°; C5-C6-C7-C8 173°, 0.00
- 2: C1-C2-C3-C4 118°; C2-C3-C4-C5 -47°; C5-C6-C7-C8 -176°, 0.05
- 3: C1-C2-C3-C4 5°; C2-C3-C4-C5 73°; C5-C6-C7-C8 179°, 1.84

O=Cc1cc(/C(Br)=C/c2cncc(F)n2)cnc1Cl:

- 1: O1-C2-C3-C4 -3°; C4-C5-C6-Br7 -41°; C6-C8-C9-C10 21°, 0.00
- 2: O1-C2-C3-C4 0°; C4-C5-C6-Br7 145°; C6-C8-C9-C10 -37°, 0.17
- 3: O1-C2-C3-C4 1°; C4-C5-C6-Br7 142°; C6-C8-C9-C10 29°, 0.90
- 4: O1-C2-C3-C4 -179°; C4-C5-C6-Br7 -40°; C6-C8-C9-C10 31°, 13.20
- 5: O1-C2-C3-C4 -180°; C4-C5-C6-Br7 141°; C6-C8-C9-C10 27°, 14.77

C=C[C@@H](COC)OC(=O)CN(C)C:

- 1: C1-C2-C3-C4 113°; C2-C3-C4-O5 175°; C3-C4-O5-C6 77°; C2-C3-O7-C8 139°; C3-O7-C8-O9 -8°, 0.00
- 2: C1-C2-C3-C4 117°; C2-C3-C4-O5 56°; C3-C4-O5-C6 178°; C2-C3-O7-C8 158°; C3-O7-C8-O9 -2°, 0.60
- 3: C1-C2-C3-C4 114°; C2-C3-C4-O5 175°; C3-C4-O5-C6 77°; C2-C3-O7-C8 138°; C3-O7-C8-O9 -4°, 1.32
- 4: C1-C2-C3-C4 126°; C2-C3-C4-O5 -173°; C3-C4-O5-C6 -178°; C2-C3-O7-C8 87°; C3-O7-C8-O9 1°, 1.48
- 5: C1-C2-C3-C4 131°; C2-C3-C4-O5 -172°; C3-C4-O5-C6 -177°; C2-C3-O7-C8 89°; C3-O7-C8-O9 2°, 1.63